Distorted molecules, calculated positions (Å) and forces (eV/Å, ±0.009). Atoms in the order of the SMILES, hydrogens last

CCc1cccc(P(C)C)c1

Energy above the relaxed shape: 10.223 eV

atom x y z Fx Fy Fz
C1 -2.556 -0.183 2.754 1.459 3.975 8.408
C2 -1.276 -0.834 2.831 4.565 12.454 -3.825
C3 -0.560 -0.694 1.474 -1.921 -7.493 0.487
C4 -0.679 -1.932 0.718 -0.890 1.482 -1.511
C5 -0.261 -1.898 -0.839 -9.837 -17.912 11.541
C6 0.286 -0.971 -1.287 8.932 8.682 -9.783
C7 0.510 0.030 -0.488 3.105 9.643 5.317
P8 1.330 1.783 -0.923 1.163 -1.975 -3.833
C9 3.140 1.123 -1.682 -6.786 2.963 -7.922
C10 0.560 1.962 -2.816 -3.510 -0.330 6.953
C11 0.250 0.228 0.966 -1.075 2.134 -4.141
H12 -2.499 0.808 2.412 0.202 1.146 -0.697
H13 -3.086 -0.047 3.880 1.380 -0.472 -2.765
H14 -3.161 -0.692 2.263 -5.634 -4.363 -4.635
H15 -1.051 -1.598 3.261 1.315 -9.470 4.485
H16 -0.427 -0.109 3.418 -2.473 -1.252 -0.606
H17 -1.301 -2.720 1.332 1.353 0.998 -2.172
H18 -0.389 -2.972 -1.204 0.228 1.868 -0.266
H19 0.922 -1.115 -2.236 -1.485 0.868 0.880
H20 2.607 0.230 -2.506 1.923 2.728 2.077
H21 3.525 0.581 -1.016 4.028 -3.723 5.325
H22 3.686 1.945 -2.306 -0.852 -1.774 1.558
H23 0.893 2.658 -3.448 1.243 3.329 -1.735
H24 -0.548 2.076 -2.415 1.883 0.533 -1.372
H25 0.494 1.105 -3.337 0.353 -3.511 -1.383
H26 0.080 1.247 1.380 1.331 -0.524 -0.382

Cc1ccc(C/C=C\c2ccc(C#N)cc2)cc1

Energy above the relaxed shape: 2.281 eV

atom x y z Fx Fy Fz
C1 -3.142 -3.495 -2.117 -0.374 -0.553 -4.615
C2 -2.678 -2.196 -1.665 -0.516 2.726 3.628
C3 -3.386 -1.571 -0.531 3.879 0.708 -2.346
C4 -2.811 -0.358 0.011 -4.658 -3.386 1.088
C5 -1.721 0.177 -0.501 1.803 3.318 1.404
C6 -1.189 1.495 0.193 -1.203 0.671 -2.415
C7 -0.261 2.321 -0.735 2.448 -1.239 2.773
C8 1.119 2.415 -0.506 -3.601 -2.043 0.332
C9 1.917 1.622 0.490 0.406 3.664 -1.032
C10 1.646 0.349 0.927 -1.691 -0.711 -2.072
C11 2.457 -0.270 1.797 3.107 2.077 1.871
C12 3.574 0.452 2.376 -1.612 -0.152 -1.504
C13 4.402 -0.220 3.317 -4.480 3.676 -5.407
N14 5.028 -0.659 4.106 4.731 -3.491 5.794
C15 3.813 1.785 1.958 -0.303 -1.400 0.508
C16 3.024 2.376 1.005 -1.025 -1.389 0.054
C17 -1.072 -0.449 -1.525 5.092 5.510 -0.458
C18 -1.482 -1.520 -2.111 -2.808 -6.584 -2.987
H19 -2.326 -4.018 -2.716 -0.964 0.261 1.086
H20 -3.640 -4.123 -1.428 0.061 -0.569 1.070
H21 -3.961 -3.350 -2.932 1.178 -0.077 1.110
H22 -4.177 -2.067 -0.046 -0.960 -0.403 0.346
H23 -3.379 -0.003 0.883 0.656 0.421 -0.395
H24 -0.770 1.245 1.142 0.600 -0.047 0.497
H25 -2.077 2.173 0.399 0.844 -0.958 -0.218
H26 -0.741 2.899 -1.487 -0.117 0.400 -0.505
H27 1.626 3.078 -1.128 1.098 0.992 -0.796
H28 0.856 -0.246 0.419 0.477 0.647 0.575
H29 2.302 -1.235 2.115 -0.371 -2.043 0.526
H30 4.568 2.363 2.409 0.985 0.331 0.486
H31 3.252 3.398 0.739 -0.348 -0.075 -0.330
H32 -0.099 0.121 -1.920 -2.084 -1.457 0.813
H33 -0.975 -2.082 -2.957 -0.252 1.178 1.115

O=C(O)[C@H]1O[C@H]1C1CCC1

Energy above the relaxed shape: 0.434 eV

atom x y z Fx Fy Fz
O1 -1.675 2.907 0.676 -1.610 1.331 -1.100
C2 -0.921 2.194 1.215 2.135 -1.441 1.482
O3 -1.229 1.484 2.332 0.818 -0.302 -0.173
C4 0.531 2.032 0.757 -2.800 -1.902 0.834
O5 1.268 1.065 1.488 0.947 0.601 1.695
C6 0.930 0.760 0.185 0.319 -0.931 -1.981
C7 0.032 -0.412 -0.038 -0.478 0.481 -0.937
C8 -0.541 -0.611 -1.478 1.571 0.521 -0.486
C9 -0.336 -2.133 -1.316 1.037 0.459 -0.854
C10 0.686 -1.782 -0.166 -2.584 -2.111 1.181
H11 -0.407 0.997 2.595 -0.813 0.513 -0.319
H12 0.944 2.913 0.456 1.482 2.133 -0.573
H13 1.787 0.804 -0.512 -0.423 -0.072 0.306
H14 -0.809 -0.413 0.643 0.021 -0.073 0.407
H15 -1.503 -0.224 -1.717 -0.819 0.197 0.048
H16 0.165 -0.171 -2.222 -0.355 -0.426 0.473
H17 0.055 -2.679 -2.220 -0.498 0.427 1.056
H18 -1.259 -2.560 -0.957 -0.036 -0.450 0.197
H19 1.664 -1.769 -0.520 1.728 0.206 -0.588
H20 0.600 -2.482 0.710 0.358 0.839 -0.668

O[C@H](CCl)Cc1ccco1

Energy above the relaxed shape: 0.565 eV

atom x y z Fx Fy Fz
O1 1.455 1.613 -1.006 -0.022 0.181 0.101
C2 1.733 0.350 -0.427 0.460 -0.194 -1.231
C3 1.423 -0.702 -1.548 -5.037 -1.398 8.012
Cl4 1.862 -2.345 -0.874 0.110 0.414 -0.535
C5 1.035 0.173 0.925 -0.067 -0.316 -0.304
C6 -0.441 0.089 0.806 -0.062 -0.028 -0.025
C7 -1.342 -0.905 0.998 0.028 -0.022 -0.001
C8 -2.625 -0.374 0.643 -0.018 -0.020 0.002
C9 -2.410 0.902 0.253 0.014 0.020 0.008
O10 -1.083 1.211 0.344 0.002 0.006 0.002
H11 0.520 1.801 -0.876 0.013 0.000 -0.014
H12 2.810 0.322 -0.265 0.021 0.079 0.104
H13 1.868 -0.536 -2.376 3.057 1.080 -5.515
H14 0.286 -0.760 -1.594 1.478 0.148 -0.525
H15 1.320 1.013 1.560 0.037 0.022 -0.077
H16 1.389 -0.742 1.395 -0.009 0.004 0.006
H17 -1.114 -1.899 1.342 -0.006 0.017 -0.003
H18 -3.575 -0.876 0.676 0.004 0.004 -0.001
H19 -3.052 1.692 -0.090 -0.002 0.003 -0.002